## Computed conformers (gas phase, atoms numbered as in the SMILES, hydrogens last, ±0.4 kJ/mol)

### COCC[C@@H](O)C(O)O

conformer: shape | relative energy (kJ/mol)
- 1: C1-O2-C3-C4 -73°; O2-C3-C4-C5 -69°; C3-C4-C5-O6 -55°; C4-C5-O6-H18 97°; C4-C5-C7-O8 -76°; hydrogen bond O6-H···O8 2.17 Å; hydrogen bond O8-H···O2 1.76 Å | 0.0
- 2: C1-O2-C3-C4 179°; O2-C3-C4-C5 -60°; C3-C4-C5-O6 71°; C4-C5-O6-H18 -42°; C4-C5-C7-O8 177°; hydrogen bond O6-H···O2 1.91 Å; hydrogen bond O8-H···O6 2.23 Å | 0.0
- 3: C1-O2-C3-C4 180°; O2-C3-C4-C5 -60°; C3-C4-C5-O6 71°; C4-C5-O6-H18 -41°; C4-C5-C7-O8 -169°; hydrogen bond O6-H···O2 1.94 Å; hydrogen bond O8-H···O6 2.07 Å | 3.3
- 4: C1-O2-C3-C4 167°; O2-C3-C4-C5 -83°; C3-C4-C5-O6 -75°; C4-C5-O6-H18 94°; C4-C5-C7-O8 -80°; hydrogen bond O6-H···O8 2.05 Å; hydrogen bond O9-H···O2 1.84 Å | 4.6
- 5: C1-O2-C3-C4 -81°; O2-C3-C4-C5 -62°; C3-C4-C5-O6 64°; C4-C5-O6-H18 -42°; C4-C5-C7-O8 -60°; hydrogen bond O6-H···O2 1.91 Å; hydrogen bond O9-H···O6 2.24 Å | 5.5

### CN[C@@H]1[C@@H](C(F)F)C[C@@H]2CCC[C@@]21NS(=O)(=O)C1CCCCC1

- 1: C1-N2-C3-C4 -84°; C3-C4-C5-F6 173°; C12-C13-N14-S15 58°; C13-N14-S15-O16 -18°; N14-S15-C18-C19 57°; S15 on C18 axial | 0.0
- 2: C1-N2-C3-C4 -169°; C3-C4-C5-F6 177°; C12-C13-N14-S15 170°; C13-N14-S15-O16 140°; N14-S15-C18-C19 -179° | 10.2
- 3: C1-N2-C3-C4 43°; C3-C4-C5-F6 180°; C12-C13-N14-S15 60°; C13-N14-S15-O16 140°; N14-S15-C18-C19 172°; S15 on C18 axial | 11.1
- 4: C1-N2-C3-C4 -104°; C3-C4-C5-F6 61°; C12-C13-N14-S15 -74°; C13-N14-S15-O16 28°; N14-S15-C18-C19 180°; hydrogen bond N2-H···O16 2.15 Å | 11.2
- 5: C1-N2-C3-C4 -77°; C3-C4-C5-F6 59°; C12-C13-N14-S15 -70°; C13-N14-S15-O16 12°; N14-S15-C18-C19 175°; hydrogen bond N2-H···O16 2.14 Å | 11.7

### CN[C@@H]1[C@@H](C(F)F)C[C@@H]2CCC[C@]21NS(=O)(=O)C1CCCCC1

- 1: C1-N2-C3-C4 -67°; C3-C4-C5-F6 60°; C12-C13-N14-S15 -35°; C13-N14-S15-O16 7°; N14-S15-C18-C19 -61°; S15 on C18 equatorial; hydrogen bond N14-H···N2 2.00 Å | 0.0
- 2: C1-N2-C3-C4 -74°; C3-C4-C5-F6 -175°; C12-C13-N14-S15 28°; C13-N14-S15-O16 -73°; N14-S15-C18-C19 -65°; S15 on C18 equatorial; hydrogen bond N14-H···N2 2.18 Å | 0.2
- 3: C1-N2-C3-C4 -176°; C3-C4-C5-F6 66°; C12-C13-N14-S15 -167°; C13-N14-S15-O16 53°; N14-S15-C18-C19 62°; S15 on C18 equatorial; hydrogen bond N2-H···O17 2.20 Å | 8.5
- 4: C1-N2-C3-C4 -63°; C3-C4-C5-F6 58°; C12-C13-N14-S15 -70°; C13-N14-S15-O16 -177°; N14-S15-C18-C19 -173°; S15 on C18 equatorial; hydrogen bond N14-H···N2 2.01 Å | 10.0
- 5: C1-N2-C3-C4 -169°; C3-C4-C5-F6 62°; C12-C13-N14-S15 -10°; C13-N14-S15-O16 -34°; N14-S15-C18-C19 -174°; hydrogen bond N14-H···N2 2.20 Å | 13.1

### CN[C@@H]1[C@@H](C(F)F)C[C@H]2CCC[C@@]21NS(=O)(=O)C1CCCCC1

- 1: C1-N2-C3-C4 -158°; C3-C4-C5-F6 67°; C12-C13-N14-S15 -66°; C13-N14-S15-O16 -7°; N14-S15-C18-C19 -58°; S15 on C18 equatorial | 0.0
- 2: C1-N2-C3-C4 -159°; C3-C4-C5-F6 -176°; C12-C13-N14-S15 -53°; C13-N14-S15-O16 -35°; N14-S15-C18-C19 62°; S15 on C18 equatorial | 2.8
- 3: C1-N2-C3-C4 -72°; C3-C4-C5-F6 -58°; C12-C13-N14-S15 -75°; C13-N14-S15-O16 11°; N14-S15-C18-C19 -71°; S15 on C18 equatorial | 9.5
- 4: C1-N2-C3-C4 -72°; C3-C4-C5-F6 -180°; C12-C13-N14-S15 -88°; C13-N14-S15-O16 167°; N14-S15-C18-C19 161°; S15 on C18 equatorial | 14.1
- 5: C1-N2-C3-C4 60°; C3-C4-C5-F6 -176°; C12-C13-N14-S15 -64°; C13-N14-S15-O16 -5°; N14-S15-C18-C19 -59°; S15 on C18 equatorial | 16.4